# Isomers, calculated (isolated molecules, 298.15 K, from a machine-learned potential, ±0.2 kcal/mol)

## C17H22N2O

isomer: ΔH relative to the lowest isomer listed (kcal/mol)
- O=C(N[C@@]12CNCC[C@@H]1[C@@H]1CC[C@H]1C2)c1ccccc1: 19.7
- O=C(N[C@@]12CNCC[C@@H]1[C@@H]1CC[C@@H]1C2)c1ccccc1: 0.8
- O=C(N[C@@]12CNCC[C@H]1[C@@H]1CC[C@@H]1C2)c1ccccc1: 0.0

## C14H28OSi

- C[C@@H]1CC[C@@H]2[C@@H](CC[C@@H]2[Si](C)(C)C)C[C@@H]1O: 4.2
- C[C@@H]1CC[C@@H]2[C@@H](CC[C@@H]2[Si](C)(C)C)C[C@H]1O: 3.6
- C[C@@H]1CC[C@@H]2[C@@H](CC[C@H]2[Si](C)(C)C)C[C@@H]1O: 0.1
- C[C@@H]1CC[C@@H]2[C@@H](CC[C@H]2[Si](C)(C)C)C[C@H]1O: 0.0

## C6H9ClN2O5

- O=C(O)[C@@H]1N[C@H](Cl)C[C@@](O)(/C=N/O)O1: 3.8
- O=C(O)[C@@H]1N[C@@H](Cl)C[C@@](O)(/C=N/O)O1: 2.7
- O=C(O)[C@@H]1N[C@@H](Cl)C[C@](O)(/C=N\O)O1: 1.4
- O=C(O)[C@@H]1N[C@@H](Cl)C[C@](O)(/C=N/O)O1: 0.0

## C10H10BrN

- Br/N=C\C=C/Cc1ccccc1: 2.8
- Br/N=C/C=C\Cc1ccccc1: 2.0
- Br/N=C\C=C\Cc1ccccc1: 0.5
- Br/N=C/C=C/Cc1ccccc1: 0.0

## C3H6F3NOSi

- O/N=C(/C[SiH3])C(F)(F)F: 4.5
- O/N=C(\C[SiH3])C(F)(F)F: 0.0

## C13H14O2

- C=C[C@@H](Cc1ccccc1)O/C=C\C=O: 2.1
- C=C[C@@H](Cc1ccccc1)O/C=C/C=O: 0.0